Computed positions (Å), a molecule relaxed and distorted. Atoms in the order of the SMILES, hydrogens last

CN(CBr)C(=O)CCCl

0.09 eV higher:
Positions:
C1 -2.42 -0.27 0.07
N2 -1.04 -0.18 -0.40
C3 -0.63 -0.96 -1.46
Br4 -0.34 -2.88 -0.94
C5 -0.14 0.41 0.47
O6 -0.51 0.95 1.49
C7 1.32 0.39 0.09
C8 2.14 1.12 1.14
Cl9 3.89 1.14 0.61
H10 -2.62 0.47 0.83
H11 -2.59 -1.28 0.46
H12 -3.06 -0.14 -0.83
H13 0.32 -0.68 -1.86
H14 -1.40 -1.01 -2.21
H15 1.71 -0.63 0.02
H16 1.43 0.84 -0.88
H17 2.10 0.65 2.12
H18 1.86 2.16 1.23

Relaxed:
Positions:
C1 -2.42 -0.30 0.06
N2 -1.04 -0.16 -0.38
C3 -0.63 -0.98 -1.45
Br4 -0.32 -2.87 -0.91
C5 -0.14 0.42 0.49
O6 -0.50 0.96 1.52
C7 1.32 0.39 0.09
C8 2.16 1.12 1.12
Cl9 3.87 1.12 0.61
H10 -2.63 0.46 0.80
H11 -2.59 -1.28 0.49
H12 -3.08 -0.16 -0.80
H13 0.31 -0.66 -1.88
H14 -1.40 -1.05 -2.20
H15 1.66 -0.65 0.00
H16 1.46 0.85 -0.89
H17 2.11 0.64 2.09
H18 1.85 2.15 1.22